Conformers (calculated, gas phase, atoms numbered as in the SMILES, hydrogens last, from a machine-learned potential, ±0.004 eV):

C=C[C@H](Cl)O/C=C/C

conformer: shape | ΔE (eV)
1: C1-C2-C3-Cl4 -111°; C2-C3-O5-C6 -165°; C3-O5-C6-C7 -6° | 0.000
2: C1-C2-C3-Cl4 125°; C2-C3-O5-C6 -168°; C3-O5-C6-C7 161° | 0.025
3: C1-C2-C3-Cl4 -112°; C2-C3-O5-C6 -170°; C3-O5-C6-C7 160° | 0.026
4: C1-C2-C3-Cl4 -9°; C2-C3-O5-C6 -161°; C3-O5-C6-C7 -6° | 0.042
5: C1-C2-C3-Cl4 -8°; C2-C3-O5-C6 56°; C3-O5-C6-C7 -168° | 0.071

C=C[C@H](Cl)O/C=C\C

1: C1-C2-C3-Cl4 123°; C2-C3-O5-C6 -168°; C3-O5-C6-C7 167° | 0.000
2: C1-C2-C3-Cl4 -111°; C2-C3-O5-C6 -170°; C3-O5-C6-C7 166° | 0.001
3: C1-C2-C3-Cl4 137°; C2-C3-O5-C6 63°; C3-O5-C6-C7 -173° | 0.042
4: C1-C2-C3-Cl4 -8°; C2-C3-O5-C6 56°; C3-O5-C6-C7 -166° | 0.049
5: C1-C2-C3-Cl4 -116°; C2-C3-O5-C6 57°; C3-O5-C6-C7 -153° | 0.052

C=C(C)C[C@](O)(C#N)c1ccc(F)cc1

1: C1-C2-C4-C5 -88°; C2-C4-C5-O6 56°; C4-C5-O6-H23 -44°; C4-C5-C9-C10 -95° | 0.000
2: C1-C2-C4-C5 104°; C2-C4-C5-O6 -175°; C4-C5-O6-H23 179°; C4-C5-C9-C10 102° | 0.061
3: C1-C2-C4-C5 96°; C2-C4-C5-O6 60°; C4-C5-O6-H23 176°; C4-C5-C9-C10 -76° | 0.071
4: C1-C2-C4-C5 -108°; C2-C4-C5-O6 -66°; C4-C5-O6-H23 -57°; C4-C5-C9-C10 -104° | 0.120
5: C1-C2-C4-C5 -2°; C2-C4-C5-O6 178°; C4-C5-O6-H23 173°; C4-C5-C9-C10 -56° | 0.132